Electron affinities of radicals (computed, gas phase, 298.15 K, ±0.7 kcal/mol)

radical	anion	electron affinity (kcal/mol)
Cc1cc2c(C)cc(N(Cc3cncs3)C([O])=O)cc2nn1	Cc1cc2c(C)cc(N(Cc3cncs3)C(=O)[O-])cc2nn1	98.6